A distorted molecule: calculated forces (hartree/bohr, ±0.00018) and positions (bohr); atoms in the order of the SMILES, hydrogens last

## FC(F)(F)c1ccc(/N=C/C=C/[C@H]2CO2)cc1

Energy above the relaxed shape: 0.0188 hartree

| atom | Fx (hartree/bohr) | Fy (hartree/bohr) | Fz (hartree/bohr) | x (bohr) | y (bohr) | z (bohr) |
| --- | --- | --- | --- | --- | --- | --- |
| F1 | 0.0116 | 0.0190 | -0.0032 | 0.678 | 4.048 | -10.226 |
| C2 | 0.0131 | -0.0047 | -0.0289 | -0.277 | 1.783 | -9.852 |
| F3 | 0.0017 | 0.0014 | 0.0068 | 0.723 | 0.246 | -11.649 |
| F4 | -0.0346 | 0.0012 | -0.0067 | -2.682 | 1.930 | -10.379 |
| C5 | 0.0076 | -0.0410 | 0.0527 | 0.144 | 0.874 | -7.316 |
| C6 | -0.0129 | -0.0094 | -0.0259 | 0.807 | 2.493 | -5.307 |
| C7 | 0.0052 | 0.0118 | 0.0134 | 1.026 | 1.625 | -2.879 |
| C8 | 0.0189 | 0.0003 | 0.0006 | 0.672 | -0.914 | -2.291 |
| N9 | -0.0236 | 0.0190 | 0.0153 | 1.130 | -1.916 | 0.132 |
| C10 | 0.0281 | -0.0271 | -0.0165 | 0.014 | -0.690 | 1.957 |
| C11 | 0.0002 | -0.0075 | 0.0274 | 0.340 | -1.602 | 4.480 |
| C12 | 0.0069 | 0.0090 | -0.0055 | -0.728 | -0.432 | 6.492 |
| C13 | -0.0159 | 0.0243 | 0.0102 | -0.360 | -1.265 | 9.135 |
| C14 | -0.0030 | -0.0244 | -0.0098 | -0.325 | 0.653 | 11.231 |
| O15 | 0.0109 | 0.0028 | -0.0014 | -2.545 | -0.834 | 10.737 |
| C16 | -0.0231 | 0.0036 | -0.0624 | 0.246 | -2.600 | -4.197 |
| C17 | 0.0222 | 0.0227 | 0.0584 | -0.185 | -1.725 | -6.792 |
| H18 | 0.0059 | 0.0155 | 0.0053 | 1.025 | 4.416 | -5.831 |
| H19 | -0.0024 | -0.0010 | -0.0031 | 1.616 | 2.907 | -1.385 |
| H20 | -0.0101 | 0.0099 | -0.0027 | -1.070 | 0.988 | 1.643 |
| H21 | -0.0105 | 0.0142 | -0.0036 | 1.501 | -3.332 | 4.742 |
| H22 | 0.0070 | -0.0180 | 0.0033 | -1.803 | 1.361 | 6.215 |
| H23 | 0.0043 | -0.0076 | -0.0011 | 0.557 | -3.035 | 9.477 |
| H24 | 0.0009 | 0.0021 | 0.0036 | -0.486 | 2.616 | 10.696 |
| H25 | -0.0035 | 0.0065 | -0.0093 | 0.642 | 0.138 | 12.993 |
| H26 | 0.0015 | -0.0052 | -0.0021 | 0.047 | -4.563 | -3.721 |
| H27 | -0.0063 | -0.0177 | -0.0145 | -0.538 | -2.985 | -8.279 |

Bond to hydrogen, length, relaxed length, force on H away from its neighbour:
C6–H18 2.005 2.040 0.0141
C7–H19 2.055 2.043 -0.0036
C10–H20 2.022 2.070 0.0140
C11–H21 2.100 2.047 -0.0180
C12–H22 2.109 2.052 -0.0193
C13–H23 2.023 2.049 0.0084
C14–H24 2.041 2.045 0.0010
C14–H25 2.075 2.046 -0.0111
C16–H26 2.030 2.042 0.0044
C17–H27 1.981 2.042 0.0233